# Enthalpies of isomers, computed (isolated molecules, 298.15 K)

## C15H23N3OSi (±1.3 kJ/mol)

{"isomer": "CC#Cc1[nH]cc2c1C[C@H]([Si@@](C)(CN)CC(N)=O)CC2", "relative_enthalpy_kj_per_mol": 4.3}
{"isomer": "CC#Cc1[nH]cc2c1C[C@H]([Si@](C)(CN)CC(N)=O)CC2", "relative_enthalpy_kj_per_mol": 0.0}

## C14H13NO2 (±1.1 kJ/mol)

{"isomer": "C=C(C)[C@H](O)/C=C\\C(=O)c1ccc(C#N)cc1", "relative_enthalpy_kj_per_mol": 5.7}
{"isomer": "C=C(C)[C@H](O)/C=C/C(=O)c1ccc(C#N)cc1", "relative_enthalpy_kj_per_mol": 0.0}

## C15H19N6O2P (±4 kJ/mol)

{"isomer": "CP(C)c1cncnc1CC[C@H]1CC[C@H]([N+](=O)[O-])c2ncnnc21", "relative_enthalpy_kj_per_mol": 4.6}
{"isomer": "CP(C)c1nnc2c(n1)CCCC[C@H]2OC(=O)[C@@H]1Cc2nn[nH]c21", "relative_enthalpy_kj_per_mol": 0.0}